# Tautomers, computed (gas phase, 298.15 K, machine-learned potential, ±2 kJ/mol)

tautomer A,tautomer B,ΔH (A to B) (kJ/mol),ΔG (A to B) (kJ/mol)
C=C(O)NCOC(O)=CN(C)C,CC(=O)NCOC(=O)CN(C)C,-187,-189
CC(O)=NCOC(O)=CN(C)C,CC(=O)NCOC(=O)CN(C)C,-141,-145
CC(=O)NCOC(O)=CN(C)C,CC(=O)NCOC(=O)CN(C)C,-92,-92
C=C(O)NCOC(=O)CN(C)C,CC(=O)NCOC(=O)CN(C)C,-106,-110
O=C1C=CCC(NCO)=C1,OCNc1cccc(O)c1,-50,-49
O=C1CC=CC(=NCO)C1,OCNc1cccc(O)c1,-80,-75
O=C1C=C(NCO)C=CC1,OCNc1cccc(O)c1,-57,-52
OCN=C1C=CCC(O)=C1,OCNc1cccc(O)c1,-88,-84
C=C(O)Nc1ncc(Br)cn1,CC(=O)Nc1ncc(Br)cn1,-74,-76
C=C(O)N=c1ncc(Br)c[nH]1,CC(=O)Nc1ncc(Br)cn1,-148,-149
CC(=O)N=c1ncc(Br)c[nH]1,CC(=O)Nc1ncc(Br)cn1,-52,-52
CC(O)=Nc1ncc(Br)cn1,CC(=O)Nc1ncc(Br)cn1,-33,-34